Reaction enthalpies from bond strengths, computed (gas phase, 298.15 K, bond dissociation enthalpies in kJ/mol, ±2 kJ/mol):

COc1nccc(C(C)(C)C)n1 + Br (hydrogen bromide) → CBr (bromomethane) + CC(C)(C)c1ccnc(O)n1
Broken: C-O in COc1nccc(C(C)(C)C)n1 335.7, Br-H in Br (hydrogen bromide) 364.7
Formed: C-Br in CBr (bromomethane) 293.5, O-H in CC(C)(C)c1ccnc(O)n1 434.1
ΔH = 700.4 - 727.6 = -27.2 kJ/mol